Bond lengths and angles of CC(=O)CCC(=O)NCC=O, computed (gas phase, atoms numbered as in the SMILES, hydrogens last)

bond	length (Å)
C1-C2	1.504
C2=O3	1.212
C2-C4	1.513
C4-C5	1.515
C5-C6	1.515
C6=O7	1.221
C6-N8	1.353
N8-C9	1.433
C9-C10	1.500
C10=O11	1.207
C1-H12	1.085
C1-H13	1.090
C1-H14	1.091
C4-H15	1.093
C4-H16	1.090
C5-H17	1.089
C5-H18	1.091
N8-H19	1.006
C9-H20	1.095
C9-H21	1.094
C10-H22	1.101

angle	value (degrees)
C1-C2-O3	122.2
C1-C2-C4	116.4
O3-C2-C4	121.4
C2-C4-C5	112.0
C4-C5-C6	110.2
C5-C6-O7	122.2
C5-C6-N8	115.8
O7-C6-N8	121.9
C6-N8-C9	120.4
N8-C9-C10	110.3
C9-C10-O11	123.5